Conformers of COCC#CC=O (calculated, isolated molecules, atoms numbered as in the SMILES, hydrogens last, ±0.1 kcal/mol):

{"conformer": "1", "shape": "C1-O2-C3-C4 -67°", "energy_above_the_lowest_kcal_per_mol": 0.00}
{"conformer": "2", "shape": "C1-O2-C3-C4 -180°", "energy_above_the_lowest_kcal_per_mol": 0.82}

13
COCC#CC=O conformer 1, 0.00 kcal/mol
C -0.12 0.36 -2.09
O 0.47 -0.84 -1.64
C -0.15 -1.33 -0.48
C 0.04 -0.48 0.70
C 0.19 0.21 1.68
C 0.39 1.07 2.83
O -0.06 0.83 3.93
H -1.19 0.21 -2.30
H -0.01 1.16 -1.36
H 0.39 0.63 -3.01
H -1.23 -1.46 -0.63
H 0.27 -2.31 -0.28
H 1.00 1.97 2.64

13
COCC#CC=O conformer 2, 0.82 kcal/mol
C 1.60 2.11 0.13
O 0.43 1.33 0.14
C 0.72 -0.03 -0.07
C -0.50 -0.81 -0.06
C -1.49 -1.51 -0.06
C -2.71 -2.28 -0.05
O -2.75 -3.47 -0.24
H 2.11 2.04 -0.84
H 1.31 3.13 0.31
H 2.30 1.79 0.92
H 1.40 -0.41 0.70
H 1.23 -0.17 -1.04
H -3.63 -1.70 0.16